# Reaction thermochemistry (computed, isolated molecules, 298.15 K, ±0.7 kcal/mol)

| reaction | heat of reaction (kcal/mol) | Gibbs energy of reaction (kcal/mol) |
| --- | --- | --- |
| N#Cc1ccc(C#N)c(C=O)c1 + C#N ⇌ N#Cc1ccc(C#N)c(C(O)C#N)c1 | -9.5 | 1.5 |
| CC(=O)Oc1cocc1CO + ClCl ⇌ CC(=O)Oc1cocc1C(O)Cl + Cl | -31.6 | -31.1 |
| COC(=O)C=CC=CC=O + Br ⇌ COC(=O)CC(Br)C=CC=O | -10.7 | 0.0 |
| CN(c1nccnn1)c1cnoc1CN + ClCl ⇌ CN(c1nccnn1)c1cnoc1C(N)Cl + Cl | -32.2 | -31.0 |
| C=CC1CCCCC1C(F)(F)F + C ⇌ C=CC1CCCCC1C + FC(F)F | 8.0 | 6.1 |
| CB(C)CCl + ClCl ⇌ CB(C)C(Cl)Cl + Cl | -26.0 | -25.6 |
| FC(F)C1(C(F)(F)F)CCNCC1 + C ⇌ CC1(C(F)(F)F)CCNCC1 + FCF | 2.4 | 0.4 |
| O=C(C=CCCl)CCc1ccccc1 + Br ⇌ O=C(CCc1ccccc1)CC(Br)CCl | -16.3 | -4.6 |
| NC(=O)CNC(=O)C(N)N + O ⇌ NC(N)C(=O)O + NCC(N)=O | 7.6 | 6.0 |
| CC(=O)NC1C=COC=C1 + Cl ⇌ CC(=O)NC1C=COCC1Cl | -10.8 | 0.4 |
| O=C1CCC(O)CC1[N+](=O)[O-] ⇌ O=C1CCC=CC1[N+](=O)[O-] + O | 11.8 | 0.2 |
| C#CC1CCC=CC1N(C)C + Br ⇌ C#CC1CCCC(Br)C1N(C)C | -15.9 | -4.7 |